Computed bonds broken and formed (isolated molecules, 298.15 K, bond dissociation enthalpies in kcal/mol, machine-learned potential, ±0.6 kcal/mol):

COC(=O)C1COC(S)C1 + hydrogen chloride, Cl -> COC(=O)C1COC(S)C1Cl + hydrogen, [H][H]; broken C-H in COC(=O)C1COC(S)C1 98.3, Cl-H in hydrogen chloride, Cl 103.0; formed C-Cl in COC(=O)C1COC(S)C1Cl 80.6, H-H in hydrogen, [H][H] 104.1; ΔH 201.3 - 184.7 = 16.6 kcal/mol

COC(=O)C1COC([N+](=O)[O-])C1 + chlorine, ClCl -> O=C(OCCl)C1COC([N+](=O)[O-])C1 + hydrogen chloride, Cl; broken C-H in COC(=O)C1COC([N+](=O)[O-])C1 99.9, Cl-Cl in chlorine, ClCl 57.8; formed C-Cl in O=C(OCCl)C1COC([N+](=O)[O-])C1 82.4, H-Cl in hydrogen chloride, Cl 103.0; ΔH 157.7 - 185.4 = -27.7 kcal/mol